**Computed bond lengths and angles (gas phase, atoms numbered as in the SMILES, hydrogens last)**

NN[C@@H]1C[C@H](S(=O)(=O)[C@H]2CCC[C@@H](C=O)S2)C1

| bond | length (Å) |
| --- | --- |
| N1-N2 | 1.431 |
| N2-C3 | 1.443 |
| C3-C4 | 1.544 |
| C4-C5 | 1.551 |
| C5-S6 | 1.767 |
| S6=O7 | 1.433 |
| S6=O8 | 1.442 |
| S6-C9 | 1.795 |
| C9-C10 | 1.525 |
| C10-C11 | 1.526 |
| C11-C12 | 1.525 |
| C12-C13 | 1.516 |
| C13-C14 | 1.513 |
| C14=O15 | 1.204 |
| C13-S16 | 1.823 |
| C5-C17 | 1.546 |
| C17-C3 | 1.559 |
| S16-C9 | 1.812 |
| N1-H18 | 1.014 |
| N1-H19 | 1.010 |
| N2-H20 | 1.015 |
| C3-H21 | 1.087 |
| C4-H22 | 1.086 |
| C4-H23 | 1.089 |
| C5-H24 | 1.087 |
| C9-H25 | 1.093 |
| C10-H26 | 1.091 |
| C10-H27 | 1.091 |
| C11-H28 | 1.094 |
| C11-H29 | 1.090 |
| C12-H30 | 1.091 |
| C12-H31 | 1.091 |
| C13-H32 | 1.097 |
| C14-H33 | 1.104 |
| C17-H34 | 1.089 |
| C17-H35 | 1.088 |

| angle | value (degrees) |
| --- | --- |
| N1-N2-C3 | 109.5 |
| N2-C3-C4 | 111.4 |
| N2-C3-C17 | 117.4 |
| C4-C3-C17 | 90.0 |
| C3-C4-C5 | 89.8 |
| C4-C5-S6 | 110.9 |
| C4-C5-C17 | 90.1 |
| S6-C5-C17 | 114.7 |
| C5-S6-O7 | 108.9 |
| C5-S6-O8 | 108.3 |
| C5-S6-C9 | 104.6 |
| O7-S6-O8 | 119.4 |
| O7-S6-C9 | 108.8 |
| O8-S6-C9 | 105.7 |

NN[C@@H]1C[C@@H](S(=O)(=O)[C@H]2CCC[C@H](C=O)S2)C1

| bond | length (Å) |
| --- | --- |
| N1-N2 | 1.424 |
| N2-C3 | 1.448 |
| C3-C4 | 1.542 |
| C4-C5 | 1.543 |
| C5-S6 | 1.768 |
| S6=O7 | 1.440 |
| S6=O8 | 1.439 |
| S6-C9 | 1.803 |
| C9-C10 | 1.530 |
| C10-C11 | 1.525 |
| C11-C12 | 1.524 |
| C12-C13 | 1.528 |
| C13-C14 | 1.504 |
| C14=O15 | 1.205 |
| C13-S16 | 1.812 |
| C5-C17 | 1.547 |
| C17-C3 | 1.559 |
| S16-C9 | 1.803 |
| N1-H18 | 1.011 |
| N1-H19 | 1.017 |
| N2-H20 | 1.013 |
| C3-H21 | 1.089 |
| C4-H22 | 1.088 |
| C4-H23 | 1.088 |
| C5-H24 | 1.087 |
| C9-H25 | 1.092 |
| C10-H26 | 1.090 |
| C10-H27 | 1.092 |
| C11-H28 | 1.090 |
| C11-H29 | 1.090 |
| C12-H30 | 1.093 |
| C12-H31 | 1.093 |
| C13-H32 | 1.094 |
| C14-H33 | 1.105 |
| C17-H34 | 1.089 |
| C17-H35 | 1.088 |

| angle | value (degrees) |
| --- | --- |
| N1-N2-C3 | 113.9 |
| N2-C3-C4 | 111.2 |
| N2-C3-C17 | 116.3 |
| C4-C3-C17 | 89.2 |
| C3-C4-C5 | 88.8 |
| C4-C5-S6 | 117.3 |
| C4-C5-C17 | 89.6 |
| S6-C5-C17 | 113.3 |
| C5-S6-O7 | 108.1 |
| C5-S6-O8 | 108.4 |
| C5-S6-C9 | 103.8 |
| O7-S6-O8 | 119.0 |
| O7-S6-C9 | 109.9 |
| O8-S6-C9 | 106.6 |

NN[C@@H]1C[C@@H](S(=O)(=O)[C@H]2CCC[C@@H](C=O)S2)C1

| bond | length (Å) |
| --- | --- |
| N1-N2 | 1.425 |
| N2-C3 | 1.448 |
| C3-C4 | 1.541 |
| C4-C5 | 1.545 |
| C5-S6 | 1.775 |
| S6=O7 | 1.439 |
| S6=O8 | 1.434 |
| S6-C9 | 1.803 |
| C9-C10 | 1.526 |
| C10-C11 | 1.525 |
| C11-C12 | 1.524 |
| C12-C13 | 1.521 |
| C13-C14 | 1.524 |
| C14=O15 | 1.204 |
| C13-S16 | 1.815 |
| C5-C17 | 1.550 |
| C17-C3 | 1.557 |
| S16-C9 | 1.806 |
| N1-H18 | 1.011 |
| N1-H19 | 1.017 |
| N2-H20 | 1.013 |
| C3-H21 | 1.089 |
| C4-H22 | 1.088 |
| C4-H23 | 1.087 |
| C5-H24 | 1.090 |
| C9-H25 | 1.091 |
| C10-H26 | 1.091 |
| C10-H27 | 1.093 |
| C11-H28 | 1.090 |
| C11-H29 | 1.090 |
| C12-H30 | 1.091 |
| C12-H31 | 1.089 |
| C13-H32 | 1.096 |
| C14-H33 | 1.101 |
| C17-H34 | 1.088 |
| C17-H35 | 1.089 |

| angle | value (degrees) |
| --- | --- |
| N1-N2-C3 | 113.8 |
| N2-C3-C4 | 111.2 |
| N2-C3-C17 | 116.3 |
| C4-C3-C17 | 89.3 |
| C3-C4-C5 | 89.2 |
| C4-C5-S6 | 119.0 |
| C4-C5-C17 | 89.4 |
| S6-C5-C17 | 111.4 |
| C5-S6-O7 | 107.8 |
| C5-S6-O8 | 106.9 |
| C5-S6-C9 | 105.7 |
| O7-S6-O8 | 119.7 |
| O7-S6-C9 | 108.7 |
| O8-S6-C9 | 107.3 |